**Enthalpies of homolysis (calculated, gas phase, 298.15 K, ±2 kJ/mol)**

Nc1cncnc1SC1CCCNC1

bond,radicals formed,enthalpy of homolysis (kJ/mol)
C-H,Nc1cn[c]nc1SC1CCCNC1 + [H],459
C-H,Nc1[c]ncnc1SC1CCCNC1 + [H],445
C-N,[NH2] + [c]1cncnc1SC1CCCNC1,445
C-H,Nc1cncnc1SC1C[CH]CNC1 + [H],417
C-H,Nc1cncnc1SC1[CH]CCNC1 + [H],416
N-H,Nc1cncnc1SC1CCC[N]C1 + [H],402
C-H,Nc1cncnc1S[C]1CCCNC1 + [H],398
C-H,Nc1cncnc1SC1[CH]NCCC1 + [H],389
C-H,Nc1cncnc1SC1CC[CH]NC1 + [H],387
N-H,[NH]c1cncnc1SC1CCCNC1 + [H],381
C-S,Nc1[c]ncnc1 + [S]C1CCCNC1,360
C-S,Nc1cncnc1[S] + [CH]1CCCNC1,301

O=[N+]([O-])N1CCC(F)CC1

bond,radicals formed,enthalpy of homolysis (kJ/mol)
C-F,O=[N+]([O-])N1CC[CH]CC1 + [F],482
C-H,O=[N+]([O-])N1C[CH]C(F)CC1 + [H],427
C-H,O=[N+]([O-])N1CC[C](F)CC1 + [H],418
C-H,O=[N+]([O-])N1[CH]CC(F)CC1 + [H],396
N-N,O=[N+][O-] + FC1CC[N]CC1,204